**Geometry (calculated, gas phase, Å, at the energy minimum)**

CN[C@]1(C#N)CCSC1, C6H10N2S

Rotational constants (GHz): 2.148, 1.095, 0.987

19
CN[C@]1(C#N)CCSC1 C6H10N2S
H -1.6721 -1.2449 0.2475
N -0.7767 -1.0746 0.6879
H 1.4083 0.7727 1.3683
C 1.3349 0.1751 0.4634
H -0.9764 -0.3145 -1.9912
H 1.3773 0.3863 -3.0421
S 2.2375 1.0103 -0.8769
C -0.8384 1.2964 0.1447
C -0.9752 -0.8410 2.1154
H 0.4030 1.6669 -2.3000
H 1.7413 -0.8184 0.6444
C -0.1122 0.0074 -0.0158
H -1.5082 0.0895 2.3357
C 0.0016 -0.3105 -1.5091
H -1.5397 -1.6740 2.5259
N -1.4584 2.2637 0.2842
H 0.4373 -1.3065 -1.5834
C 0.9258 0.7308 -2.1160
H -0.0098 -0.8145 2.6170

CC(=O)Nc1cc(/N=N/c2ccccc2)nnn1, C11H10N6O

Rotational constants (GHz): 0.830, 0.190, 0.156

28
CC(=O)Nc1cc(/N=N/c2ccccc2)nnn1 C11H10N6O
C -1.0181 -0.9732 4.4913
H -0.0452 0.3731 3.1070
C 0.4257 0.8099 -2.7435
C 0.1811 0.3383 -1.4645
C 2.6261 1.8905 -2.3679
C -2.1970 -2.0938 2.2150
C 3.6915 2.6198 -3.1434
O 2.7043 1.6468 -1.1842
H 1.5411 1.7554 -4.1201
C -1.0150 -0.3434 -1.3476
N 1.5474 1.5118 -3.1423
H 4.1459 1.9468 -3.8697
C -0.7246 -0.4575 3.2344
H -3.1679 -3.4308 3.5715
N -1.8610 -0.5401 -2.3621
C -1.3108 -1.0191 2.1044
H 4.4493 2.9681 -2.4514
N -0.9360 -0.4234 0.8715
H 3.2677 3.4654 -3.6832
N -1.5584 -0.0444 -3.5458
N -0.4393 0.6132 -3.7522
C -2.4848 -2.5994 3.4717
H -0.5634 -0.5429 5.3718
C -1.8971 -2.0428 4.6091
N -1.4490 -0.9570 -0.1373
H 0.8564 0.4839 -0.6405
H -2.1282 -2.4460 5.5848
H -2.6407 -2.5094 1.3232